## Reaction enthalpies from bond strengths (calculated, isolated molecules, 298.15 K, bond dissociation enthalpies in kcal/mol, from a machine-learned potential, ±0.5 kcal/mol)

CCSc1nonc1O + [H][H] -> Oc1cnon1 + CCS
Broken: C-S in CCSc1nonc1O 95.3, H-H in [H][H] 104.1
Formed: C-H in Oc1cnon1 120.4, S-H in CCS 87.0
ΔH = 199.4 - 207.4 = -8.0 kcal/mol